Conformers, calculated (isolated molecules, atoms numbered as in the SMILES, hydrogens last, ±0.1 kcal/mol):

O=C(O)/C(=C\[C@H]1CO1)C1CC1:

conformer: shape | energy above the lowest (kcal/mol)
1: O1-C2-O3-H12 0°; O1-C2-C4-C5 -12°; C4-C5-C6-C7 139°; C2-C4-C9-C10 87° | 0.00
2: O1-C2-O3-H12 -1°; O1-C2-C4-C5 176°; C4-C5-C6-C7 140°; C2-C4-C9-C10 159° | 1.03
3: O1-C2-O3-H12 -1°; O1-C2-C4-C5 161°; C4-C5-C6-C7 140°; C2-C4-C9-C10 -87° | 1.06
4: O1-C2-O3-H12 0°; O1-C2-C4-C5 -15°; C4-C5-C6-C7 137°; C2-C4-C9-C10 -133° | 1.09

CSc1cc(CN)n[nH]1:

1: C1-S2-C3-C4 86°; C4-C5-C6-N7 41°; C5-C6-N7-H16 -177° | 0.00
2: C1-S2-C3-C4 82°; C4-C5-C6-N7 -45°; C5-C6-N7-H16 -66° | 0.04
3: C1-S2-C3-C4 8°; C4-C5-C6-N7 -175°; C5-C6-N7-H16 58° | 0.88

CCOc1cc(OC(F)(F)F)cnn1:

1: C1-C2-O3-C4 -180°; C2-O3-C4-C5 180°; C5-C6-O7-C8 1°; C6-O7-C8-F9 -61° | 0.00
2: C1-C2-O3-C4 -81°; C2-O3-C4-C5 180°; C5-C6-O7-C8 -1°; C6-O7-C8-F9 61° | 0.40
3: C1-C2-O3-C4 -180°; C2-O3-C4-C5 -180°; C5-C6-O7-C8 -179°; C6-O7-C8-F9 -61° | 0.78
4: C1-C2-O3-C4 -80°; C2-O3-C4-C5 179°; C5-C6-O7-C8 179°; C6-O7-C8-F9 -60° | 1.17

NC(=O)[C@H]1CCN(Br)C(=O)C1:

1: H12-N1-C2-O3 -1°; N1-C2-C4-C5 -124° | 0.00
2: H12-N1-C2-O3 -175°; N1-C2-C4-C5 122° | 0.56
3: H12-N1-C2-O3 -3°; N1-C2-C4-C5 -101°; hydrogen bond N1-H···O10 2.22 Å | 2.57
4: H12-N1-C2-O3 174°; N1-C2-C4-C5 -61° | 2.76

FC(F)/C(=C/OC(F)(F)F)C1CC1:

1: F1-C2-C4-C5 -127°; C4-C5-O6-C7 178°; C5-O6-C7-F8 179°; C2-C4-C11-C12 11° | 0.00
2: F1-C2-C4-C5 -121°; C4-C5-O6-C7 -170°; C5-O6-C7-F8 179°; C2-C4-C11-C12 -145° | 0.52
3: F1-C2-C4-C5 119°; C4-C5-O6-C7 -172°; C5-O6-C7-F8 60°; C2-C4-C11-C12 -66° | 0.53
4: F1-C2-C4-C5 8°; C4-C5-O6-C7 178°; C5-O6-C7-F8 60°; C2-C4-C11-C12 -64° | 1.05

NC(=O)c1cccc(OCCc2ccccc2)c1:

1: H19-N1-C2-O3 -158°; N1-C2-C4-C5 -158°; C7-C8-O9-C10 -163°; C8-O9-C10-C11 -106°; O9-C10-C11-C12 68° | 0.00
2: H19-N1-C2-O3 -161°; N1-C2-C4-C5 17°; C7-C8-O9-C10 175°; C8-O9-C10-C11 -76°; O9-C10-C11-C12 173° | 0.42
3: H19-N1-C2-O3 10°; N1-C2-C4-C5 -18°; C7-C8-O9-C10 179°; C8-O9-C10-C11 180°; O9-C10-C11-C12 179° | 0.53
4: H19-N1-C2-O3 9°; N1-C2-C4-C5 -20°; C7-C8-O9-C10 -180°; C8-O9-C10-C11 179°; O9-C10-C11-C12 179° | 0.53
5: H19-N1-C2-O3 -9°; N1-C2-C4-C5 -160°; C7-C8-O9-C10 -2°; C8-O9-C10-C11 -180°; O9-C10-C11-C12 180° | 1.17